## Conformers (calculated, gas phase, atoms numbered as in the SMILES, hydrogens last, from a machine-learned potential, ±0.4 kJ/mol)

### C[C@@H]1CCC[C@@H]1NC(=O)O/N=C\c1cc(/C=N\O)sn1

conformer,shape,energy above the lowest (kJ/mol)
1,C5-C6-N7-C8 152°; C6-N7-C8-O9 -1°; N7-C8-O10-N11 0°; C8-O10-N11-C12 -180°; N11-C12-C13-C14 -1°,0.00
2,C5-C6-N7-C8 161°; C6-N7-C8-O9 -6°; N7-C8-O10-N11 -3°; C8-O10-N11-C12 -179°; N11-C12-C13-C14 -2°,1.35
3,C5-C6-N7-C8 94°; C6-N7-C8-O9 5°; N7-C8-O10-N11 2°; C8-O10-N11-C12 -180°; N11-C12-C13-C14 0°,3.72
4,C5-C6-N7-C8 164°; C6-N7-C8-O9 -7°; N7-C8-O10-N11 -167°; C8-O10-N11-C12 -171°; N11-C12-C13-C14 9°,19.87
5,C5-C6-N7-C8 173°; C6-N7-C8-O9 172°; N7-C8-O10-N11 177°; C8-O10-N11-C12 -180°; N11-C12-C13-C14 -6°,23.37

### C[C@@H]1CCC[C@H]1NC(=O)O/N=C/c1cc(/C=N/O)sn1

conformer,shape,energy above the lowest (kJ/mol)
1,C5-C6-N7-C8 -143°; C6-N7-C8-O9 2°; N7-C8-O10-N11 178°; C8-O10-N11-C12 178°; N11-C12-C13-C14 0°,0.00
2,C5-C6-N7-C8 63°; C6-N7-C8-O9 1°; N7-C8-O10-N11 0°; C8-O10-N11-C12 180°; N11-C12-C13-C14 -1°,1.64
3,C5-C6-N7-C8 56°; C6-N7-C8-O9 1°; N7-C8-O10-N11 -179°; C8-O10-N11-C12 -179°; N11-C12-C13-C14 1°,2.92
4,C5-C6-N7-C8 -169°; C6-N7-C8-O9 1°; N7-C8-O10-N11 1°; C8-O10-N11-C12 -179°; N11-C12-C13-C14 1°,4.06
5,C5-C6-N7-C8 63°; C6-N7-C8-O9 1°; N7-C8-O10-N11 0°; C8-O10-N11-C12 178°; N11-C12-C13-C14 -2°,6.72